**Computed isomers (gas phase, 298.15 K)**

C5H13NOSi (±0.18 kcal/mol)

isomer	ΔH relative to the lowest isomer listed (kcal/mol)
COCN(C)/C=C/[SiH3]	0.0
COCN(C)/C=C\[SiH3]	4.0

C13H14F3N3O (±0.3 kcal/mol)

isomer	ΔH relative to the lowest isomer listed (kcal/mol)
C#C[C@@H]1C[C@@]2(C#N)NC[C@H](NCC(F)(F)F)[C@H]2[C@@H]1C=O	0.0
C#C[C@@H]1C[C@]2(C#N)NC[C@@H](NCC(F)(F)F)[C@@H]2[C@@H]1C=O	1.4
C#C[C@@H]1C[C@]2(C#N)NC[C@@H](NCC(F)(F)F)[C@H]2[C@H]1C=O	13.3
C#C[C@@H]1C[C@@]2(C#N)NC[C@H](NCC(F)(F)F)[C@@H]2[C@@H]1C=O	15.3

C7H7FN2O2 (±0.5 kcal/mol)

isomer	ΔH relative to the lowest isomer listed (kcal/mol)
NCc1cc(C(=O)O)cc(F)n1	0.0
O=C(O)Cc1nccc(CF)n1	3.5
Cc1c(F)cnnc1CC(=O)O	24.1
O=[N+]([O-])c1cccc(NCF)c1	74.7
O=[N+]([O-])C[C@@H](F)c1ccncc1	80.5